Heats of reaction (computed, isolated molecules, 298.15 K, ±4 kJ/mol)

reaction	heat of reaction (kJ/mol)
CC(=O)Oc1c(CN)cccc1C(N)=O + chlorine (ClCl) → CC(=O)Oc1c(C(N)=O)ccc(Cl)c1CN + hydrogen chloride (Cl)	-121.1
CC(=O)Oc1c(CN)cccc1C(N)=O + chlorine (ClCl) → CC(=O)Oc1c(CN)ccc(Cl)c1C(N)=O + hydrogen chloride (Cl)	-112.3
CC(=O)Oc1c(CN)cccc1C(N)=O + methane (C) → CC(=O)Oc1c(C)cccc1C(N)=O + methylamine (CN)	19.3
CC(=O)Oc1c(CN)cccc1C(N)=O + water (O) → CC(=O)Oc1c(CN)cccc1C(=O)O + ammonia (N)	6.6